Heats of reaction, calculated (gas phase, 298.15 K, from a machine-learned potential, ±0.8 kcal/mol)

{"reaction": "Cc1ccc2ccc(C=O)nc2c1 + chlorine, ClCl ⇌ Cc1cc(Cl)c2ccc(C=O)nc2c1 + hydrogen chloride, Cl", "type": "chlorination of the aromatic ring", "heat_of_reaction_kcal_per_mol": -28.8}
{"reaction": "Cc1ccc2ccc(C=O)nc2c1 + nitric acid, O[N+](=O)[O-] ⇌ Cc1cc2nc(C=O)ccc2cc1[N+](=O)[O-] + water, O", "type": "nitration of the aromatic ring with nitric acid", "heat_of_reaction_kcal_per_mol": -26.7}
{"reaction": "Cc1ccc2ccc(C=O)nc2c1 + water, O ⇌ Cc1ccc2ccc(C(O)O)nc2c1", "type": "hydration of the carbonyl group", "heat_of_reaction_kcal_per_mol": -6.1}
{"reaction": "Cc1ccc2ccc(C=O)nc2c1 + chlorine, ClCl ⇌ Cc1ccc2ccc(C=O)nc2c1Cl + hydrogen chloride, Cl", "type": "chlorination of the aromatic ring", "heat_of_reaction_kcal_per_mol": -27.6}